Geometry of C[C@@H](CF)OC(=O)CF, C5H8F2O2 (computed, isolated molecules, Å, at the energy minimum):

Rotational constants (GHz): 2.871, 0.839, 0.724

17
C[C@@H](CF)OC(=O)CF C5H8F2O2
C -1.6025 1.0246 -0.1856
C -0.1963 0.8560 0.3479
C -0.1343 1.0756 1.8346
F 1.1775 1.0539 2.2676
O 0.2566 -0.4959 0.1313
C 0.7857 -0.7522 -1.0754
O 0.8780 0.0322 -1.9758
C 1.2486 -2.1907 -1.1053
F 1.7532 -2.5028 -2.3353
H -2.2863 0.3434 0.3197
H -1.6215 0.8188 -1.2524
H -1.9450 2.0463 -0.0279
H 0.4950 1.5295 -0.1562
H -0.6767 0.2904 2.3607
H -0.5581 2.0481 2.0833
H 2.0197 -2.3328 -0.3492
H 0.4064 -2.8445 -0.8822